**Proton affinities of CC(=O)c1nccnc1C(C)C=NO (computed, gas phase, 298.15 K, ±0.03 eV)**

| ion formed | atom | proton affinity (eV) |
| --- | --- | --- |
| CC(=O)c1ncc[nH+]c1C(C)C=NO | N | 9.577 |
| CC(=O)c1nccnc1C(C)C=[NH+]O | N | 9.495 |
| CC(=O)c1[nH+]ccnc1C(C)C=NO | N | 9.364 |